Tautomers (calculated, gas phase, 298.15 K, ±0.4 kcal/mol)

tautomer A	tautomer B	ΔH (A to B) (kcal/mol)	ΔG (A to B) (kcal/mol)	B at equilibrium (%)
CCC(Br)C=C(O)O	CCC(Br)CC(=O)O	-23.5	-23.8	>99